Calculated reaction energies (isolated molecules, 298.15 K, machine-learned potential, ±0.03 eV)

reaction: heat of reaction (eV)
CC(C)(C)CC=CC=[N+]=[N-] + water (O) -> CC(C)(C)CC(O)CC=[N+]=[N-]: -0.199
CC(C)(C)CC=CCO + water (O) -> CC(C)(C)CC(O)CCO: -0.452
CC(C)(C)CC=CCc1ccccc1 + nitric acid (O[N+](=O)[O-]) -> CC(C)(C)CC=CCc1cccc([N+](=O)[O-])c1 + water (O): -1.353
CC(C)(C)CC=CN + bromine (BrBr) -> CC(C)(C)CC(Br)C(N)Br: -1.199
CC(C)(C)CC=CO + methane (C) -> isobutane (CC(C)C) + CCC=CO: 0.257
CC(C)(C)CC=CS(C)(=O)=O + hydrogen ([H][H]) -> CC(C)(C)CCCS(C)(=O)=O: -1.269